**Computed electron affinities of radicals (gas phase, 298.15 K, from a machine-learned potential, ±0.02 eV)**

| radical | anion | electron affinity (eV) |
| --- | --- | --- |
| [NH]CC1CCCC(S)N1 | [NH-]CC1CCCC(S)N1 | 1.160 |
| C=CC[CH]C(=O)C=C | C=CC[CH-]C(=O)C=C | 2.044 |
| NCC1CCCC([S])N1 | NCC1CCCC([S-])N1 | 2.257 |